**Enthalpies of isomers (computed, isolated molecules, 298.15 K)**

**C13H9F3O2 (±0.3 kcal/mol)**

isomer: enthalpy above the lowest of these (kcal/mol)
- C#C/C=C/C(=O)OCc1ccc(C(F)(F)F)cc1: 0.0
- C#C/C=C\C(=O)OCc1ccc(C(F)(F)F)cc1: 2.6

**C15H22N4O (±0.9 kcal/mol)**

- O=C(NCC1CCCCC1)N[C@H]1Cc2cncnc2C1: 0.0
- NC[C@H]1CCC[C@@H](NC(=O)c2ccnc3c2CCN3)C1: 4.9
- NC(=O)[C@H]1CC[C@H]2[C@@H](CNC[C@@H]2Nc2cccnc2)C1: 8.7
- N[C@H]1NCN[C@H]2[C@H]3[C@H](CC[C@@H]3[C@H](O)c3ccncc3)[C@H]21: 48.6
- CCN1CCC[C@]2(O[C@H]3CCc4nncnc4C3)C[C@H]12: 77.9

**C17H22N2OS (±0.3 kcal/mol)**

- O=C(c1nccc2c1CCS2)[C@]12CCCC[C@@H]1CCNC2: 0.0
- O=C(c1nccc2c1CCS2)[C@]12CCCC[C@H]1CCNC2: 0.8

**C13H16F3N3O2S2 (±0.3 kcal/mol)**

- O=S(=O)(Nc1ccncc1)[C@]12CCN[C@H]1CS[C@@H](C(F)(F)F)C2: 0.0
- O=S(=O)(Nc1ccncc1)[C@]12CCN[C@H]1CS[C@H](C(F)(F)F)C2: 1.9
- O=S(=O)(Nc1ccncc1)[C@]12CCN[C@@H]1CS[C@@H](C(F)(F)F)C2: 4.9
- O=S(=O)(Nc1ccncc1)[C@]12CCN[C@@H]1CS[C@H](C(F)(F)F)C2: 9.9

**C18H26N2O2S2 (±0.3 kcal/mol)**

- O=[N+]([O-])c1cnc(CC[C@H]2CCCC[C@H]3S[C@@H]4CCCC[C@@H]4[C@H]23)s1: 0.0
- O=[N+]([O-])c1cnc(CC[C@H]2CCCC[C@H]3S[C@H]4CCCC[C@@H]4[C@@H]23)s1: 0.3
- O=[N+]([O-])c1cnc(CC[C@H]2CCCC[C@H]3S[C@H]4CCCC[C@H]4[C@H]23)s1: 3.0
- O=[N+]([O-])c1cnc(CC[C@H]2CCCC[C@H]3S[C@@H]4CCCC[C@H]4[C@H]23)s1: 5.6

**C8H14ClNO2 (±0.5 kcal/mol)**

- CC(=O)CCC(=O)N(C)CCCl: 0.0
- CC(C)CNC(=O)[C@H](C=O)CCl: 0.6
- NC[C@H]1CC[C@@H](Cl)[C@@](O)(C=O)C1: 6.3
- C=C[C@H](CCl)OC(=O)CN(C)C: 29.9
- O/N=C/OCC[C@H]1CC[C@H](Cl)C1: 48.6
- CC(C)(C)[C@H]1CC[C@@]1(Cl)[N+](=O)[O-]: 80.7

**C6H8ClNO2 (±0.5 kcal/mol)**

- CC(=O)OC[C@H](Cl)CC#N: 0.0
- NC(=O)C/C=C\C(=O)CCl: 4.7
- CC(=O)[C@](O)(C#N)CCCl: 12.0
- C=C[C@H](Cl)O/C=C/C(N)=O: 24.0
- O=[N+]([O-])/C(=C/CCl)C1CC1: 97.8

**C10H19NS (±0.2 kcal/mol)**

- CN(C)[C@H]1CCC[C@@H]2CC[C@@]21S: 0.0
- CN(C)[C@H]1CCC[C@H]2CC[C@]21S: 1.0
- CN(C)[C@H]1CCC[C@H]2CC[C@@]21S: 5.9
- CN(C)[C@H]1CCC[C@@H]2CC[C@]21S: 9.2